A relaxed molecule: computed positions (Å); atoms in the order of the SMILES, hydrogens last

C[C@@](O)(C#N)CB(O)O:

Positions:
C1 -1.23 -1.11 -0.40
C2 0.27 -0.92 -0.17
O3 0.88 -2.14 0.24
C4 0.90 -0.48 -1.44
N5 1.37 -0.07 -2.42
C6 0.56 0.11 0.91
B7 0.06 1.59 0.65
O8 -0.58 2.21 1.68
O9 0.24 2.29 -0.50
H10 -1.41 -1.86 -1.15
H11 -1.68 -1.42 0.54
H12 -1.69 -0.18 -0.72
H13 0.65 -2.83 -0.38
H14 1.65 0.12 1.07
H15 0.12 -0.27 1.83
H16 -0.81 3.12 1.45
H17 0.71 1.83 -1.20

Bonds of each atom but hydrogen, with their lengths:
C1: C2 1.53, H10 1.08, H11 1.09, H12 1.09
C2: C1 1.53, O3 1.42, C4 1.48, C6 1.52
O3: C2 1.42, H13 0.96
C4: C2 1.48, N5 1.16
N5: C4 1.16
C6: C2 1.52, B7 1.58, H14 1.10, H15 1.09
B7: C6 1.58, O8 1.36, O9 1.36
O8: B7 1.36, H16 0.97
O9: B7 1.36, H17 0.96

Triple bond: C4#N5